Computed geometry and vibrations (gas phase, Å, at the energy minimum)

C=C[C@@H](S/C=C\C(=C)C)C(F)F, C9H12F2S

24
C=C[C@@H](S/C=C\C(=C)C)C(F)F C9H12F2S
C 3.478 -0.392 -0.258
C 2.444 -1.231 -0.293
C 1.428 -1.310 0.796
S -0.240 -0.856 0.208
C 0.029 0.867 0.032
C -0.854 1.827 -0.296
C -2.278 1.736 -0.602
C -2.950 2.866 -0.877
C -2.966 0.403 -0.618
C 1.312 -2.700 1.392
F 1.007 -3.607 0.428
F 2.505 -3.064 1.922
H 3.645 0.261 0.588
H 4.188 -0.345 -1.071
H 2.283 -1.881 -1.143
H 1.687 -0.639 1.617
H 1.059 1.156 0.195
H -0.441 2.828 -0.345
H -4.004 2.848 -1.114
H -2.455 3.827 -0.868
H -2.499 -0.272 -1.336
H -2.919 -0.078 0.360
H -4.013 0.522 -0.890
H 0.553 -2.764 2.171

Frequencies (harmonic, cm-1): 20, 38, 63, 76, 82, 98, 174, 212, 228, 245, 280, 283, 321, 378, 398, 432, 532, 540, 616, 671, 678, 724, 769, 772, 829, 855, 899, 901, 946, 954, 995, 1010, 1017, 1041, 1067, 1109, 1159, 1183, 1223, 1238, 1311, 1328, 1337, 1391, 1399, 1410, 1420, 1449, 1466, 1492, 1505, 1618, 1672, 1688, 3037, 3073, 3104, 3105, 3129, 3146, 3147, 3151, 3174, 3184, 3239, 3242
Zero-point energy: 5.162 eV
Entropy at 298.15 K (vibrations below 60 cm^-1 counted as 60): 493.9 J/(mol K)
Rotational constants (GHz): 1.687, 0.368, 0.321

CC(=O)C[Si](C)(C)[C@@H]1C[C@@H](Cc2nnc(Br)o2)[C@@H]2CCC[C@H]2N1, C16H26BrN3O2Si

49
CC(=O)C[Si](C)(C)[C@@H]1C[C@@H](Cc2nnc(Br)o2)[C@@H]2CCC[C@H]2N1 C16H26BrN3O2Si
C -3.302 1.739 -1.484
C -2.242 0.904 -2.153
O -1.273 1.417 -2.682
C -2.421 -0.589 -2.136
Si -1.053 -1.484 -1.168
C 0.529 -1.246 -2.132
C -1.481 -3.305 -1.126
C -1.109 -0.872 0.639
C -0.745 0.598 0.858
C 0.761 0.857 0.786
C 1.070 2.340 1.020
C 0.452 3.193 -0.022
N -0.583 3.957 0.063
N -0.796 4.486 -1.223
C 0.133 3.975 -1.948
Br 0.443 4.258 -3.739
O 0.972 3.153 -1.283
C 1.427 -0.052 1.801
C 2.950 -0.119 1.863
C 3.243 -1.488 2.534
C 1.897 -2.251 2.553
C 1.054 -1.504 1.534
N -0.381 -1.693 1.633
H -4.206 1.705 -2.096
H -3.561 1.326 -0.509
H -2.967 2.768 -1.384
H -3.407 -0.869 -1.763
H -2.322 -0.952 -3.162
H 0.741 -0.190 -2.291
H 0.405 -1.701 -3.118
H 1.388 -1.717 -1.655
H -2.397 -3.494 -0.565
H -1.620 -3.694 -2.136
H -0.678 -3.883 -0.664
H -2.174 -0.972 0.890
H -1.270 1.232 0.145
H -1.087 0.895 1.855
H 1.132 0.589 -0.209
H 2.149 2.504 1.022
H 0.672 2.661 1.983
H 1.034 0.195 2.796
H 3.391 0.713 2.411
H 3.359 -0.095 0.850
H 3.997 -2.037 1.974
H 3.630 -1.359 3.543
H 1.412 -2.168 3.527
H 2.012 -3.311 2.325
H 1.437 -1.750 0.528
H -0.616 -2.672 1.514

Frequencies (harmonic, cm-1): 15, 28, 41, 57, 62, 67, 87, 88, 93, 115, 124, 149, 155, 166, 175, 179, 186, 197, 203, 213, 219, 227, 281, 290, 333, 348, 379, 381, 390, 415, 426, 476, 510, 539, 542, 561, 588, 628, 661, 674, 674, 688, 698, 706, 735, 767, 772, 780, 801, 824, 836, 846, 856, 864, 874, 908, 919, 960, 966, 970, 971, 983, 991, 1008, 1012, 1022, 1049, 1063, 1091, 1135, 1136, 1147, 1150, 1153, 1154, 1171, 1186, 1192, 1204, 1248, 1253, 1266, 1269, 1278, 1288, 1288, 1294, 1309, 1317, 1324, 1330, 1345, 1356, 1366, 1380, 1393, 1396, 1409, 1422, 1448, 1456, 1463, 1468, 1470, 1472, 1474, 1476, 1482, 1488, 1494, 1503, 1522, 1538, 1626, 1741, 2921, 2975, 2995, 3014, 3022, 3027, 3035, 3035, 3039, 3040, 3049, 3055, 3069, 3091, 3099, 3101, 3102, 3105, 3106, 3109, 3110, 3112, 3119, 3132, 3156, 3507
Zero-point energy: 11.116 eV
Entropy at 298.15 K (vibrations below 60 cm^-1 counted as 60): 706.7 J/(mol K)
Rotational constants (GHz): 0.298, 0.132, 0.109

C=C(N)c1ccc2[nH]cnc2c1, C9H9N3

21
C=C(N)c1ccc2[nH]cnc2c1 C9H9N3
C -2.977 -1.260 -0.506
C -1.784 -0.990 -1.059
N -1.430 -1.425 -2.341
C -0.703 -0.295 -0.325
C -1.028 0.689 0.636
C -0.060 1.350 1.370
C 1.265 1.008 1.110
N 2.465 1.443 1.629
C 3.449 0.746 0.979
N 2.997 -0.094 0.090
C 1.617 0.050 0.149
C 0.627 -0.610 -0.580
H -3.757 -1.750 -1.072
H -3.167 -1.037 0.531
H -2.206 -1.778 -2.877
H -0.894 -0.752 -2.866
H -2.068 0.940 0.784
H -0.329 2.102 2.097
H 2.601 2.130 2.346
H 4.490 0.903 1.208
H 0.890 -1.370 -1.302

Frequencies (harmonic, cm-1): 68, 102, 184, 236, 276, 330, 369, 398, 428, 440, 487, 524, 564, 608, 632, 652, 699, 740, 755, 779, 812, 816, 823, 874, 927, 942, 948, 963, 992, 1084, 1102, 1143, 1157, 1214, 1268, 1279, 1321, 1373, 1395, 1425, 1446, 1481, 1516, 1535, 1634, 1645, 1669, 1693, 3160, 3190, 3206, 3211, 3251, 3258, 3547, 3654, 3683
Zero-point energy: 4.582 eV
Entropy at 298.15 K (vibrations below 60 cm^-1 counted as 60): 400.3 J/(mol K)
Rotational constants (GHz): 2.534, 0.604, 0.499